## Computed conformers (gas phase, atoms numbered as in the SMILES, hydrogens last, ±0.1 kcal/mol)

### C=CCN/C=C/c1ccccc1

conformer: shape | ΔE (kcal/mol)
1: C1-C2-C3-N4 121°; C2-C3-N4-C5 180°; C3-N4-C5-C6 -11°; C5-C6-C7-C8 19° | 0.00
2: C1-C2-C3-N4 1°; C2-C3-N4-C5 74°; C3-N4-C5-C6 5°; C5-C6-C7-C8 157° | 0.50
3: C1-C2-C3-N4 -12°; C2-C3-N4-C5 179°; C3-N4-C5-C6 -11°; C5-C6-C7-C8 22° | 0.52
4: C1-C2-C3-N4 125°; C2-C3-N4-C5 73°; C3-N4-C5-C6 11°; C5-C6-C7-C8 -22° | 0.69

### C=CCN/C=C\c1ccccc1

1: C1-C2-C3-N4 0°; C2-C3-N4-C5 74°; C3-N4-C5-C6 -153°; C5-C6-C7-C8 146° | 0.00
2: C1-C2-C3-N4 120°; C2-C3-N4-C5 169°; C3-N4-C5-C6 153°; C5-C6-C7-C8 33° | 0.51
3: C1-C2-C3-N4 123°; C2-C3-N4-C5 76°; C3-N4-C5-C6 -152°; C5-C6-C7-C8 147° | 0.64
4: C1-C2-C3-N4 7°; C2-C3-N4-C5 -169°; C3-N4-C5-C6 -153°; C5-C6-C7-C8 148° | 0.81
5: C1-C2-C3-N4 5°; C2-C3-N4-C5 79°; C3-N4-C5-C6 158°; C5-C6-C7-C8 32° | 1.01

### C=CCN/C=C/c1ccncc1

1: C1-C2-C3-N4 120°; C2-C3-N4-C5 179°; C3-N4-C5-C6 -10°; C5-C6-C7-C8 -166° | 0.00
2: C1-C2-C3-N4 1°; C2-C3-N4-C5 76°; C3-N4-C5-C6 4°; C5-C6-C7-C8 165° | 0.32
3: C1-C2-C3-N4 13°; C2-C3-N4-C5 -179°; C3-N4-C5-C6 11°; C5-C6-C7-C8 164° | 0.57
4: C1-C2-C3-N4 -3°; C2-C3-N4-C5 77°; C3-N4-C5-C6 -156°; C5-C6-C7-C8 7° | 0.97